**Isomers of C14H19ClN4S3 (computed, isolated molecules, 298.15 K, ±0.3 kcal/mol)**

isomer: relative enthalpy (kcal/mol)
C[C@H](Nc1ccsc1)n1nccc1S[C@H]1CC[C@@](N)(CCl)S1: 0.0
C[C@H](Nc1ccsc1)n1nccc1S[C@@H]1CC[C@](N)(CCl)S1: 0.9
C[C@H](Nc1ccsc1)n1nccc1S[C@H]1CC[C@](N)(CCl)S1: 2.0
C[C@H](Nc1ccsc1)n1nccc1S[C@@H]1CC[C@@](N)(CCl)S1: 2.7